Bonds broken and formed (computed, gas phase, 298.15 K, bond dissociation enthalpies in kJ/mol, ±2 kJ/mol)

O=NC(CF)CC(F)(F)F + Br -> FCBr + O=NCCC(F)(F)F
Broken: C-C in O=NC(CF)CC(F)(F)F 252.6, Br-H in Br 364.7
Formed: C-Br in FCBr 291.9, C-H in O=NCCC(F)(F)F 296.0
ΔH = 617.3 - 587.9 = 29.4 kJ/mol

O=NC(CO)CCC(=O)O + OO -> O=NC(O)CO + O=C(O)CCO
Broken: C-C in O=NC(CO)CCC(=O)O 253.7, O-O in OO 209.5
Formed: C-O in O=NC(O)CO 297.6, C-O in O=C(O)CCO 402.7
ΔH = 463.2 - 700.3 = -237.1 kJ/mol

O=NC(C[SiH3])CCl + ClCl -> Cl + O=NC(Cl)(C[SiH3])CCl
Broken: H-C in O=NC(C[SiH3])CCl 280.2, Cl-Cl in ClCl 242.0
Formed: H-Cl in Cl 431.1, C-Cl in O=NC(Cl)(C[SiH3])CCl 214.0
ΔH = 522.2 - 645.1 = -122.9 kJ/mol

O=NC(C[SiH3])c1cccs1 + C -> Cc1cccs1 + O=NCC[SiH3]
Broken: C-C in O=NC(C[SiH3])c1cccs1 319.7, C-H in C 438.0
Formed: C-C in Cc1cccs1 453.0, C-H in O=NCC[SiH3] 286.5
ΔH = 757.7 - 739.5 = 18.2 kJ/mol

O=NC(Cc1ccc([N+](=O)[O-])cc1)c1cccs1 + ClCl -> Cl + O=NC(Cc1ccc([N+](=O)[O-])cc1)c1ccc(Cl)s1
Broken: H-C in O=NC(Cc1ccc([N+](=O)[O-])cc1)c1cccs1 492.9, Cl-Cl in ClCl 242.0
Formed: H-Cl in Cl 431.1, C-Cl in O=NC(Cc1ccc([N+](=O)[O-])cc1)c1ccc(Cl)s1 405.9
ΔH = 734.9 - 837.0 = -102.1 kJ/mol

O=NC(Cc1ccco1)Oc1ccccc1 + N -> NCc1ccco1 + O=NCOc1ccccc1
Broken: C-C in O=NC(Cc1ccco1)Oc1ccccc1 199.0, N-H in N 448.6
Formed: C-N in NCc1ccco1 294.2, C-H in O=NCOc1ccccc1 295.5
ΔH = 647.6 - 589.7 = 57.9 kJ/mol